Distorted molecules, calculated positions (Å) and forces (eV/Å, ±0.009). Atoms in the order of the SMILES, hydrogens last

N#Cc1ccc(/C=C/C=C/C=C/N)cc1:

Energy above the relaxed shape: 0.36 eV

atom x y z Fx Fy Fz
N1 6.99 1.29 1.92 -0.01 0.00 0.00
C2 5.95 1.03 1.49 0.01 0.00 0.01
C3 4.66 0.70 0.96 -0.04 -0.01 -0.02
C4 3.51 0.92 1.72 0.07 0.01 0.01
C5 2.27 0.61 1.21 -0.08 -0.03 -0.05
C6 2.13 0.07 -0.08 -0.06 0.09 0.19
C7 0.84 -0.28 -0.66 2.10 -0.77 -1.95
C8 -0.37 -0.13 -0.20 -1.42 2.50 5.64
C9 -1.61 -0.45 -0.74 -0.95 -0.73 -1.49
C10 -2.82 -0.26 -0.17 0.11 0.07 0.15
C11 -4.08 -0.60 -0.78 0.09 -0.02 -0.04
C12 -5.26 -0.40 -0.17 -0.04 -0.02 -0.02
N13 -6.50 -0.78 -0.65 0.03 0.00 0.01
C14 3.29 -0.15 -0.83 0.00 -0.02 -0.04
C15 4.54 0.16 -0.32 -0.03 0.01 0.02
H16 3.60 1.34 2.72 0.00 0.00 0.00
H17 1.39 0.78 1.82 -0.01 0.00 -0.01
H18 0.88 -0.72 -1.65 0.34 -0.06 -0.17
H19 -0.45 0.36 0.88 0.17 -0.98 -2.15
H20 -1.56 -0.89 -1.73 -0.31 -0.08 -0.15
H21 -2.86 0.19 0.82 0.03 0.01 0.01
H22 -4.06 -1.05 -1.77 -0.01 0.00 0.01
H23 -5.28 0.04 0.82 0.01 0.01 0.01
H24 -7.28 -0.24 -0.33 0.01 0.01 0.00
H25 -6.54 -0.99 -1.63 0.00 0.00 0.00
H26 3.20 -0.57 -1.82 -0.01 0.01 0.02
H27 5.43 -0.01 -0.92 0.00 0.00 0.00

Bond to hydrogen, length, relaxed length, force on H away from its neighbour:
C4–H16 1.09 1.09 0.00
C5–H17 1.08 1.08 0.00
C7–H18 1.08 1.08 0.19
C8–H19 1.19 1.08 -2.37
C9–H20 1.08 1.08 0.16
C10–H21 1.09 1.09 0.01
C11–H22 1.09 1.09 -0.01
C12–H23 1.08 1.08 0.01
N13–H24 1.00 1.00 0.00
N13–H25 1.00 1.00 0.00
C14–H26 1.08 1.08 -0.02
C15–H27 1.09 1.09 0.00

CC/C=C\CC1CCC1:

Energy above the relaxed shape: 0.55 eV

atom x y z Fx Fy Fz
C1 2.95 0.79 0.50 -0.17 2.84 -0.90
C2 1.79 0.93 1.48 1.29 2.32 -0.03
C3 0.78 1.90 0.98 -1.20 -0.29 -0.14
C4 -0.52 1.64 0.72 1.35 -1.17 0.74
C5 -1.20 0.34 0.86 -0.63 -1.80 -0.82
C6 -1.51 -0.30 -0.56 1.90 -1.16 2.68
C7 -2.08 -1.74 -0.57 -1.57 0.10 -0.55
C8 -1.21 -2.00 -1.84 0.13 1.36 1.00
C9 -0.27 -0.84 -1.37 -1.54 -0.77 1.45
H10 3.73 0.22 0.90 1.02 -0.84 0.41
H11 3.36 1.84 0.27 -0.41 -1.46 0.41
H12 2.63 0.42 -0.47 -0.13 -0.32 0.02
H13 1.42 -0.01 1.66 -1.19 -2.06 0.53
H14 2.17 1.33 2.44 -0.03 -0.29 -0.31
H15 1.09 2.91 0.81 0.43 0.27 -0.07
H16 -1.12 2.39 0.32 -0.85 1.42 -0.55
H17 -0.62 -0.42 1.43 -0.05 0.49 -0.29
H18 -2.17 0.39 1.39 0.29 0.35 -0.17
H19 -2.07 0.37 -1.12 -1.09 1.04 -1.16
H20 -3.20 -1.86 -0.68 1.17 0.22 0.02
H21 -1.80 -2.35 0.30 0.30 0.35 -0.35
H22 -1.71 -1.73 -2.75 -0.32 0.08 -0.20
H23 -0.78 -2.95 -1.93 0.66 -1.56 -0.22
H24 0.49 -1.18 -0.65 -0.16 0.08 -0.48
H25 0.12 -0.20 -2.10 0.80 0.79 -1.02

Bond to hydrogen, length, relaxed length, force on H away from its neighbour:
C1–H10 1.05 1.09 1.38
C1–H11 1.15 1.09 -1.56
C1–H12 1.09 1.09 0.13
C2–H13 1.03 1.10 2.41
C2–H14 1.11 1.09 -0.38
C3–H15 1.07 1.08 0.39
C4–H16 1.04 1.08 1.73
C5–H17 1.11 1.09 -0.51
C5–H18 1.11 1.09 -0.32
C6–H19 1.04 1.09 1.89
C7–H20 1.13 1.09 -1.18
C7–H21 1.10 1.09 -0.39
C8–H22 1.07 1.08 0.34
C8–H23 1.05 1.09 1.71
C9–H24 1.10 1.09 -0.45
C9–H25 1.05 1.09 1.49